# Reaction energies, calculated (gas phase, 298.15 K, ±0.4 to 0.9 kcal/mol)

reaction: type, ΔH (kcal/mol)
N#CC1CCN(C#N)C(=O)C1 + water (O) ⇌ N#CN1CCC(C(N)=O)CC1=O: addition of water to the C≡N bond, -19.8
N#CC1CCN(C#N)C(=O)C1 + chlorine (ClCl) ⇌ N#CN1CCC(Cl)(C#N)CC1=O + hydrogen chloride (Cl): chlorination of a saturated carbon, -25.5
N#CC1CCN(C#N)C(=O)C1 + chlorine (ClCl) ⇌ N#CC1CCN(C#N)C(=O)C1Cl + hydrogen chloride (Cl): chlorination of a saturated carbon, -23.4
N#CC1CCN(C#N)C(=O)C1 + methane (C) ⇌ hydrogen cyanide (C#N) + CC1CCN(C#N)C(=O)C1: exchange of groups with methane, 5.0
N#CC1CCN(C#N)C(=O)C1 + water (O) ⇌ N#CC1CCN(C(N)=O)C(=O)C1: addition of water to the C≡N bond, -36.7
[N-]=[N+]=NCCN + hydrogen ([H][H]) ⇌ NCCN + nitrogen (N#N): reduction of the azide with hydrogen, -76.0
[N-]=[N+]=NCCN + chlorine (ClCl) ⇌ [N-]=[N+]=NCC(N)Cl + hydrogen chloride (Cl): chlorination of a saturated carbon, -34.9
[N-]=[N+]=NCCN + acetylene (C#C) ⇌ NCCn1ccnn1: addition of acetylene to the azide, -66.6
[N-]=[N+]=NCCN + methane (C) ⇌ ethylamine (CCN) + methyl azide (CN=[N+]=[N-]): exchange of groups with methane, 5.4
[N-]=[N+]=NCCN + chlorine (ClCl) ⇌ [N-]=[N+]=NC(Cl)CN + hydrogen chloride (Cl): chlorination of a saturated carbon, -31.7
[N-]=[N+]=NCCN + methane (C) ⇌ CCN=[N+]=[N-] + methylamine (CN): exchange of groups with methane, 5.0
CCCC(=O)NCOC(C)=O + water (O) ⇌ acetic acid (CC(=O)O) + CCCC(=O)NCO: hydrolysis of the C(=O)-O bond, 2.6
CCCC(=O)NCOC(C)=O + water (O) ⇌ CC(=O)OCN + CCCC(=O)O: hydrolysis of the C(=O)-N bond, 4.7
CCCC(=O)NCOC(C)=O + methane (C) ⇌ ethane (CC) + CCCC(=O)NCOC=O: exchange of groups with methane, 10.3
CCCC(=O)NCOC(C)=O + chlorine (ClCl) ⇌ CC(=O)OCNC(=O)CCCCl + hydrogen chloride (Cl): chlorination of a saturated carbon, -28.7
CCCC(=O)NCOC(C)=O + methane (C) ⇌ ethane (CC) + CCC(=O)NCOC(C)=O: exchange of groups with methane, 2.9
CCCC(=O)NCOC(C)=O + chlorine (ClCl) ⇌ CCCC(=O)NC(Cl)OC(C)=O + hydrogen chloride (Cl): chlorination of a saturated carbon, -27.1
NCCNC(=O)C(N)C=O + hydrogen ([H][H]) ⇌ NCCNC(=O)C(N)CO: hydrogenation of the C=O bond, -19.5
NCCNC(=O)C(N)C=O + chlorine (ClCl) ⇌ NC(Cl)CNC(=O)C(N)C=O + hydrogen chloride (Cl): chlorination of a saturated carbon, -35.2
NCCNC(=O)C(N)C=O + chlorine (ClCl) ⇌ NCCNC(=O)C(N)(Cl)C=O + hydrogen chloride (Cl): chlorination of a saturated carbon, -29.0
NCCNC(=O)C(N)C=O + hydrogen peroxide (OO) ⇌ NCCNC(=O)C(N)C(=O)O + water (O): oxidation of the C(=O)-H group with hydrogen peroxide, -90.4
NCCNC(=O)C(N)C=O + methane (C) ⇌ ethylamine (CCN) + CNC(=O)C(N)C=O: exchange of groups with methane, 5.3
NCCNC(=O)C(N)C=O + water (O) ⇌ NCCNC(=O)C(N)C(O)O: hydration of the carbonyl group, -7.5
NCCNC(=O)C(N)C=O + methane (C) ⇌ formaldehyde (C=O) + CC(N)C(=O)NCCN: exchange of groups with methane, 11.3
NCCNC(=O)C(N)C=O + hydroxylamine (NO) ⇌ NCCNC(=O)C(N)C=NO + water (O): oxime formation, -11.3
O=Cc1ncns1 + methanol (CO) ⇌ COC(O)c1ncns1: addition of methanol to the carbonyl group, -11.8
O=Cc1ncns1 + water (O) ⇌ OC(O)c1ncns1: hydration of the carbonyl group, -6.4
O=Cc1ncns1 + hydrogen cyanide (C#N) ⇌ N#CC(O)c1ncns1: addition of hydrogen cyanide to the carbonyl group, -10.3
O=Cc1ncns1 + nitric acid (O[N+](=O)[O-]) ⇌ O=Cc1nc([N+](=O)[O-])ns1 + water (O): nitration of the aromatic ring with nitric acid, -19.5
O=Cc1ncns1 + hydrogen peroxide (OO) ⇌ O=C(O)c1ncns1 + water (O): oxidation of the C(=O)-H group with hydrogen peroxide, -86.0
O=Cc1ncns1 + chlorine (ClCl) ⇌ O=Cc1nc(Cl)ns1 + hydrogen chloride (Cl): chlorination of the aromatic ring, -26.5
O=Cc1ncns1 + hydrogen ([H][H]) ⇌ OCc1ncns1: hydrogenation of the C=O bond, -18.8
CC(C)(C)C(=N)COc1ccccc1 + chlorine (ClCl) ⇌ CC(C)(C)C(=N)COc1ccc(Cl)cc1 + hydrogen chloride (Cl): chlorination of the aromatic ring, -28.9
CC(C)(C)C(=N)COc1ccccc1 + chlorine (ClCl) ⇌ CC(C)(C)C(=N)C(Cl)Oc1ccccc1 + hydrogen chloride (Cl): chlorination of a saturated carbon, -28.8
CC(C)(C)C(=N)COc1ccccc1 + chlorine (ClCl) ⇌ CC(C)(CCl)C(=N)COc1ccccc1 + hydrogen chloride (Cl): chlorination of a saturated carbon, -28.4
CC(C)(C)C(=N)COc1ccccc1 + nitric acid (O[N+](=O)[O-]) ⇌ CC(C)(C)C(=N)COc1cccc([N+](=O)[O-])c1 + water (O): nitration of the aromatic ring with nitric acid, -31.0
CC(C)(C)C(=N)COc1ccccc1 + chlorine (ClCl) ⇌ CC(C)(C)C(=N)COc1ccccc1Cl + hydrogen chloride (Cl): chlorination of the aromatic ring, -27.6
CC(C)(C)C(=N)COc1ccccc1 + hydrogen ([H][H]) ⇌ CC(C)(C)C(N)COc1ccccc1: hydrogenation of the C=N bond, -21.7
CC(C)(C)C(=N)COc1ccccc1 + nitric acid (O[N+](=O)[O-]) ⇌ CC(C)(C)C(=N)COc1ccccc1[N+](=O)[O-] + water (O): nitration of the aromatic ring with nitric acid, -25.0
CC(C)(C)C(=N)COc1ccccc1 + methane (C) ⇌ neopentane (CC(C)(C)C) + N=CCOc1ccccc1: exchange of groups with methane, 6.7
CC1=CC1C(=O)O ⇌ CC1=CC1 + carbon dioxide (O=C=O): loss of carbon dioxide, -1.5
CC1=CC1C(=O)O + bromine (BrBr) ⇌ CC1(Br)C(Br)C1C(=O)O: addition of bromine to the C=C bond, -42.7
CC1=CC1C(=O)O + water (O) ⇌ CC1C(O)C1C(=O)O: addition of water to the C=C bond, -31.1
CC1=CC1C(=O)O + methanol (CO) ⇌ COC(=O)C1C=C1C + water (O): esterification with methanol, -4.7
CC1=CC1C(=O)O + chlorine (ClCl) ⇌ CC1=CC1(Cl)C(=O)O + hydrogen chloride (Cl): chlorination of a saturated carbon, -29.4
CC1=CC1C(=O)O + chlorine (ClCl) ⇌ O=C(O)C1C=C1CCl + hydrogen chloride (Cl): chlorination of a saturated carbon, -24.6
CC1=CC1C(=O)O + water (O) ⇌ CC1(O)CC1C(=O)O: addition of water to the C=C bond, -34.1
CC1=CC1C(=O)O + methylamine (CN) ⇌ CNC(=O)C1C=C1C + water (O): condensation of the acid with methylamine, -5.7
C#CCC(C)(C)N(C)C + methane (C) ⇌ acetylene (C#C) + CCC(C)(C)N(C)C: exchange of groups with methane, 7.8
C#CCC(C)(C)N(C)C + chlorine (ClCl) ⇌ C#CCC(C)(C)N(C)CCl + hydrogen chloride (Cl): chlorination of a saturated carbon, -35.2
C#CCC(C)(C)N(C)C + methane (C) ⇌ ethylacetylene (C#CCC) + CC(C)N(C)C: exchange of groups with methane, 3.8
C#CCC(C)(C)N(C)C + hydrogen ([H][H]) ⇌ C=CCC(C)(C)N(C)C: hydrogenation of the C#C bond to C=C, -39.7
C#CCC(C)(C)N(C)C + chlorine (ClCl) ⇌ C#CCC(C)(CCl)N(C)C + hydrogen chloride (Cl): chlorination of a saturated carbon, -27.7
CC(=O)ON1CC(C(F)(F)F)CC1=O + methane (C) ⇌ CC(=O)ON1CC(C)CC1=O + fluoroform (FC(F)F): exchange of groups with methane, 7.0
CC(=O)ON1CC(C(F)(F)F)CC1=O + chlorine (ClCl) ⇌ CC(=O)ON1CC(C(F)(F)F)C(Cl)C1=O + hydrogen chloride (Cl): chlorination of a saturated carbon, -24.2
CC(=O)ON1CC(C(F)(F)F)CC1=O + chlorine (ClCl) ⇌ O=C(CCl)ON1CC(C(F)(F)F)CC1=O + hydrogen chloride (Cl): chlorination of a saturated carbon, -20.2
CN(C)C1CCN(S(C)(=O)=O)C(=O)C1 + chlorine (ClCl) ⇌ CN(C)C1CCN(S(C)(=O)=O)C(=O)C1Cl + hydrogen chloride (Cl): chlorination of a saturated carbon, -26.1
CN(C)C1CCN(S(C)(=O)=O)C(=O)C1 + chlorine (ClCl) ⇌ CN(C)C1CC(=O)N(S(C)(=O)=O)C(Cl)C1 + hydrogen chloride (Cl): chlorination of a saturated carbon, -31.9
CC1CCCCNC1 + chlorine (ClCl) ⇌ CC1CNCCCC1Cl + hydrogen chloride (Cl): chlorination of a saturated carbon, -31.4
CC1CCCCNC1 + chlorine (ClCl) ⇌ CC1(Cl)CCCCNC1 + hydrogen chloride (Cl): chlorination of a saturated carbon, -34.5